Calculated vibrations of CO/C=C(\C)c1cncs1, C7H9NOS (gas phase, harmonic)

Vibrational wavenumbers, cm⁻¹: 26, 48, 112, 122, 166, 180, 245, 309, 338, 358, 437, 453, 547, 613, 632, 745, 761, 798, 850, 864, 881, 942, 1046, 1065, 1084, 1142, 1182, 1185, 1249, 1270, 1306, 1333, 1392, 1427, 1455, 1481, 1500, 1502, 1506, 1514, 1548, 1713, 3024, 3038, 3093, 3097, 3146, 3155, 3161, 3228, 3234
Zero-point energy: 392 kJ/mol
Entropy at 298.15 K (vibrations below 60 cm^-1 counted as 60): 425.7 J/(mol K)
Rotational constants (GHz): 2.584, 0.650, 0.523